Enthalpies of isomers (calculated, isolated molecules, 298.15 K, ±0.2 kcal/mol)

C6H8N2

| isomer | relative enthalpy (kcal/mol) |
| --- | --- |
| C=C/C=N/CCC#N | 0.0 |
| C=C/C=N\CCC#N | 3.3 |

C12H22N2O4S

| isomer | relative enthalpy (kcal/mol) |
| --- | --- |
| CO[C@H]1[C@H](OC)[C@@H](S(C)(=O)=O)[C@@H]2N[C@H]3NCC[C@H]3[C@@H]21 | 0.0 |
| CO[C@H]1[C@H](OC)[C@H](S(C)(=O)=O)[C@H]2N[C@@H]3NCC[C@@H]3[C@@H]21 | 11.4 |
| CO[C@H]1[C@H](OC)[C@H](S(C)(=O)=O)[C@@H]2N[C@@H]3NCC[C@@H]3[C@H]21 | 14.9 |
| CO[C@H]1[C@H](OC)[C@@H](S(C)(=O)=O)[C@H]2N[C@H]3NCC[C@@H]3[C@@H]21 | 34.0 |